# Calculated conformers (isolated molecules, atoms numbered as in the SMILES, hydrogens last, machine-learned potential, ±0.4 kJ/mol)

## FC(F)N1C[C@]2(Sc3ccccc3)CCCC[C@@H]2O1

| conformer | shape | energy above the lowest (kJ/mol) |
| --- | --- | --- |
| 1 | F1-C2-N4-C5 -51°; C5-C6-S7-C8 -60°; C6-S7-C8-C9 -91°; C5 on C6 equatorial; S7 on C6 axial; O19 on C18 axial | 0.0 |
| 2 | F1-C2-N4-C5 179°; C5-C6-S7-C8 60°; C6-S7-C8-C9 -93°; C5 on C6 equatorial; S7 on C6 axial; O19 on C18 axial | 4.5 |
| 3 | F1-C2-N4-C5 179°; C5-C6-S7-C8 -66°; C6-S7-C8-C9 88°; C5 on C6 equatorial; S7 on C6 axial; O19 on C18 axial | 6.0 |
| 4 | F1-C2-N4-C5 -70°; C5-C6-S7-C8 -74°; C6-S7-C8-C9 76°; C5 on C6 equatorial; S7 on C6 axial; O19 on C18 axial | 6.2 |
| 5 | F1-C2-N4-C5 59°; C5-C6-S7-C8 61°; C6-S7-C8-C9 -91°; C5 on C6 equatorial; S7 on C6 axial; O19 on C18 axial | 7.0 |

## FC(F)N1C[C@H]2[C@H](/C=C/c3ncc[nH]3)CC[C@]23CCS[C@H]13

| conformer | shape | energy above the lowest (kJ/mol) |
| --- | --- | --- |
| 1 | F1-C2-N4-C5 -68°; C6-C7-C8-C9 116°; C8-C9-C10-N11 -2° | 0.0 |
| 2 | F1-C2-N4-C5 -178°; C6-C7-C8-C9 -123°; C8-C9-C10-N11 -175° | 4.0 |
| 3 | F1-C2-N4-C5 -179°; C6-C7-C8-C9 -125°; C8-C9-C10-N11 -3° | 4.1 |
| 4 | F1-C2-N4-C5 -179°; C6-C7-C8-C9 10°; C8-C9-C10-N11 4° | 5.3 |
| 5 | F1-C2-N4-C5 -68°; C6-C7-C8-C9 -123°; C8-C9-C10-N11 -1° | 5.3 |